# Conformers (calculated, gas phase, atoms numbered as in the SMILES, hydrogens last, machine-learned potential, ±0.1 kcal/mol)

## CC(=O)N[C@H](Br)CCc1ccc(N)cc1

conformer: shape, energy above the lowest (kcal/mol)
- 1: C1-C2-N4-C5 171°; C2-N4-C5-Br6 -85°; N4-C5-C7-C8 67°; C5-C7-C8-C9 -59°; C7-C8-C9-C10 -69°, 0.00
- 2: C1-C2-N4-C5 175°; C2-N4-C5-Br6 -87°; N4-C5-C7-C8 68°; C5-C7-C8-C9 -59°; C7-C8-C9-C10 -70°, 0.05
- 3: C1-C2-N4-C5 -179°; C2-N4-C5-Br6 -100°; N4-C5-C7-C8 -72°; C5-C7-C8-C9 64°; C7-C8-C9-C10 67°, 1.07
- 4: C1-C2-N4-C5 -11°; C2-N4-C5-Br6 -82°; N4-C5-C7-C8 -61°; C5-C7-C8-C9 -53°; C7-C8-C9-C10 -67°, 1.37
- 5: C1-C2-N4-C5 180°; C2-N4-C5-Br6 -102°; N4-C5-C7-C8 -69°; C5-C7-C8-C9 66°; C7-C8-C9-C10 -113°, 1.39

## C=CCC(=O)OC(=O)Cc1ccc(F)cc1

- 1: C1-C2-C3-C4 -123°; C2-C3-C4-O5 -4°; C3-C4-O6-C7 -157°; C4-O6-C7-O8 -142°; O6-C7-C9-C10 40°, 0.00
- 2: C1-C2-C3-C4 -117°; C2-C3-C4-O5 -107°; C3-C4-O6-C7 -164°; C4-O6-C7-O8 -144°; O6-C7-C9-C10 41°, 0.14
- 3: C1-C2-C3-C4 -116°; C2-C3-C4-O5 -131°; C3-C4-O6-C7 46°; C4-O6-C7-O8 18°; O6-C7-C9-C10 174°, 1.26
- 4: C1-C2-C3-C4 127°; C2-C3-C4-O5 27°; C3-C4-O6-C7 -42°; C4-O6-C7-O8 -19°; O6-C7-C9-C10 -79°, 1.37
- 5: C1-C2-C3-C4 -120°; C2-C3-C4-O5 -122°; C3-C4-O6-C7 163°; C4-O6-C7-O8 138°; O6-C7-C9-C10 -39°, 1.58

## O=Cc1cccc(CC(=O)O)c1

- 1: O1-C2-C3-C4 180°; C6-C7-C8-C9 -63°; C7-C8-C9-O10 16°; C8-C9-O11-H19 -178°, 0.00
- 2: O1-C2-C3-C4 180°; C6-C7-C8-C9 -68°; C7-C8-C9-O10 20°; C8-C9-O11-H19 -178°, 0.02
- 3: O1-C2-C3-C4 1°; C6-C7-C8-C9 85°; C7-C8-C9-O10 -93°; C8-C9-O11-H19 -177°, 0.16
- 4: O1-C2-C3-C4 -1°; C6-C7-C8-C9 -113°; C7-C8-C9-O10 -40°; C8-C9-O11-H19 178°, 0.31
- 5: O1-C2-C3-C4 -179°; C6-C7-C8-C9 -78°; C7-C8-C9-O10 148°; C8-C9-O11-H19 6°, 3.89

## [N-]=[N+]=CCc1ccccc1

- 1: N2-C3-C4-C5 -117°; C3-C4-C5-C6 -125°, 0.00
- 2: N2-C3-C4-C5 0°; C3-C4-C5-C6 -88°, 0.23

## CSc1nc(C=O)co1

- 1: C1-S2-C3-N4 0°; N4-C5-C6-O7 -180°, 0.00
- 2: C1-S2-C3-N4 0°; N4-C5-C6-O7 0°, 1.50
- 3: C1-S2-C3-N4 -179°; N4-C5-C6-O7 -180°, 1.86
- 4: C1-S2-C3-N4 -180°; N4-C5-C6-O7 0°, 4.01

## COC(=O)N(c1ccnnn1)[C@H]1CNc2cccnc21

- 1: C1-O2-C3-O4 -2°; O2-C3-N5-C6 179°; C3-N5-C6-C7 27°; C3-N5-C12-C13 108°, 0.00
- 2: C1-O2-C3-O4 7°; O2-C3-N5-C6 -169°; C3-N5-C6-C7 -26°; C3-N5-C12-C13 -73°, 0.64
- 3: C1-O2-C3-O4 0°; O2-C3-N5-C6 0°; C3-N5-C6-C7 41°; C3-N5-C12-C13 101°, 0.96
- 4: C1-O2-C3-O4 0°; O2-C3-N5-C6 0°; C3-N5-C6-C7 -38°; C3-N5-C12-C13 -64°, 1.99